# Computed bond strengths of CCCC(=O)CC(C)(C)C (gas phase, 298.15 K, ±2 kJ/mol)

| bond | radicals formed | bond dissociation enthalpy (kJ/mol) |
| --- | --- | --- |
| C-C | methyl radical, [CH3] + [CH2]CC(=O)CC(C)(C)C | 374.9 |
| C-C | ethyl radical, [CH2]C + [CH2]C(=O)CC(C)(C)C | 348.5 |
| C-C | [CH2]CC + CC(C)(C)C[C]=O | 346.4 |
| C-C | CCC[C]=O + [CH2]C(C)(C)C | 349.0 |
| C-C | [CH2]C(=O)CCC + tert-butyl radical, C[C](C)C | 337.1 |
| C-C | CCCC(=O)C[C](C)C + methyl radical, [CH3] | 359.6 |
| C-H | [CH2]CCC(=O)CC(C)(C)C + hydrogen atom, [H] | 425.2 |
| C-H | C[CH]CC(=O)CC(C)(C)C + hydrogen atom, [H] | 412.2 |
| C-H | CC[CH]C(=O)CC(C)(C)C + hydrogen atom, [H] | 382.6 |
| C-H | CCCC(=O)[CH]C(C)(C)C + hydrogen atom, [H] | 387.4 |
| C-H | [CH2]C(C)(C)CC(=O)CCC + hydrogen atom, [H] | 429.1 |